Calculated enthalpies of isomers (isolated molecules, 298.15 K)

C17H19N5O (±0.3 kcal/mol)

| isomer | ΔH relative to the lowest isomer listed (kcal/mol) |
| --- | --- |
| C=CC/C(N)=C\c1ccccc1C(=O)Nc1n[nH]c2c1CCN2 | 3.2 |
| C=CC/C(N)=C/c1ccccc1C(=O)Nc1n[nH]c2c1CCN2 | 0.0 |

C13H25N3 (±0.3 kcal/mol)

| isomer | ΔH relative to the lowest isomer listed (kcal/mol) |
| --- | --- |
| C1CCN[C@@H]2NCN[C@H]3CCCC[C@]23CC1 | 11.3 |
| C1CCN[C@@H]2NCN[C@@H]3CCCC[C@@]23CC1 | 6.7 |
| C1CCN[C@@H]2NCN[C@H]3CCCC[C@@]23CC1 | 5.4 |
| C1CCN[C@@H]2NCN[C@@H]3CCCC[C@]23CC1 | 0.0 |

C11H15F2NO5S (±0.3 kcal/mol)

| isomer | ΔH relative to the lowest isomer listed (kcal/mol) |
| --- | --- |
| C[C@@]12SCC[C@@]1(O)[C@@H](C(=O)OC[N+](=O)[O-])C[C@@H]2C(F)F | 10.1 |
| C[C@@]12SCC[C@@]1(O)[C@@H](C(=O)OC[N+](=O)[O-])C[C@H]2C(F)F | 8.7 |
| C[C@@]12SCC[C@@]1(O)[C@H](C(=O)OC[N+](=O)[O-])C[C@H]2C(F)F | 8.6 |
| C[C@@]12SCC[C@]1(O)[C@@H](C(=O)OC[N+](=O)[O-])C[C@@H]2C(F)F | 0.0 |

C5H8ClNO2 (±0.4 kcal/mol)

| isomer | ΔH relative to the lowest isomer listed (kcal/mol) |
| --- | --- |
| O=[N+]([O-])[C@@H](Cl)CC1CC1 | 91.7 |
| O=[N+]([O-])[C@@H]1CC[C@@H](Cl)C1 | 64.1 |
| O=C(O)C[C@@H]1N[C@H]1CCl | 19.4 |
| NCC(=O)CC(=O)CCl | 17.4 |
| O=CCNC(=O)CCCl | 6.0 |
| N=C(CCCl)CC(=O)O | 2.0 |
| NC(=O)[C@@H](Cl)CCC=O | 0.8 |
| CC(=O)CNC(=O)CCl | 0.0 |

C11H19NO2 (±0.6 kcal/mol)

| isomer | ΔH relative to the lowest isomer listed (kcal/mol) |
| --- | --- |
| CC[C@@]1([N+](=O)[O-])CCC[C@H]2CCC[C@H]21 | 56.7 |
| C1C[C@@H](NC[C@@H]2C[C@H]3OCC[C@@H]23)CO1 | 53.1 |
| CO[C@@]1(C#N)CCCO[C@@H](C(C)C)C1 | 33.6 |
| CC(C)(C)[C@@]12CCO[C@@H]1[C@@H](C=O)CN2 | 24.3 |
| C1CC[C@@H]2C[C@@H]3CCO[C@@H]3N[C@H]2OC1 | 23.0 |
| NC(=O)[C@@H]1C[C@@H]2CCC[C@H](CO)C[C@@H]21 | 13.1 |
| COC(=O)[C@@H]1CNCC[C@@H]2CCC[C@H]21 | 10.6 |
| COC(=O)[C@@H]1CNC[C@@H]2CCCC[C@H]21 | 0.0 |

C5H9BO3 (±0.19 kcal/mol)

| isomer | ΔH relative to the lowest isomer listed (kcal/mol) |
| --- | --- |
| C=CCO/C=C/B(O)O | 0.8 |
| C=CCO/C=C\B(O)O | 0.0 |

C12H12N2O4 (±0.8 kcal/mol)

| isomer | ΔH relative to the lowest isomer listed (kcal/mol) |
| --- | --- |
| O=[N+]([O-])c1ccc([C@@H]2CCC=C[C@H]2[N+](=O)[O-])cc1 | 1.5 |
| O=[N+]([O-])c1ccc([C@@H]2C=CCC[C@H]2[N+](=O)[O-])cc1 | 0.0 |

C5H7NO4S (±0.2 kcal/mol)

| isomer | ΔH relative to the lowest isomer listed (kcal/mol) |
| --- | --- |
| CS(=O)(=O)/N=C\C=C/C(=O)O | 3.6 |
| CS(=O)(=O)/N=C\C=C\C(=O)O | 2.1 |
| CS(=O)(=O)/N=C/C=C\C(=O)O | 1.2 |
| CS(=O)(=O)/N=C/C=C/C(=O)O | 0.0 |